Calculated geometry (gas phase, Å, at the energy minimum)

43
C13H20ClFN4O3S
H 1.62 4.57 -1.36
O -2.97 0.74 -0.22
C 1.69 1.72 -2.25
C -2.48 -0.38 0.34
H -1.02 0.77 -1.54
C 0.25 -2.78 2.59
H 3.12 3.89 -1.24
C 0.94 2.16 -0.98
H 0.88 -3.53 2.11
H 1.45 -0.23 2.47
C 1.36 -0.82 1.55
H -2.30 -3.10 1.14
H 1.21 0.84 -2.66
H 1.25 3.26 0.70
H 1.66 2.52 -2.98
H -3.72 1.01 0.34
C 0.43 0.93 -0.14
N 1.76 2.98 -0.13
N -0.43 0.14 -1.00
H 0.75 -2.44 3.50
H 2.43 0.76 0.60
O -2.97 -0.90 1.31
C -1.93 -1.55 -1.74
C -1.30 -0.92 -0.49
C -0.28 1.50 1.04
Cl 3.41 1.35 -2.02
N -0.85 1.95 1.95
H -0.72 -0.94 2.11
C -1.44 -3.25 0.48
N 2.29 4.16 -0.72
S -0.51 3.09 -1.72
H 2.17 -1.54 1.57
O -1.21 -4.30 -0.06
H -1.16 -2.09 -2.29
C -0.53 -2.03 0.29
H -2.35 -0.77 -2.38
H 1.92 -0.51 -0.51
H -1.18 3.22 -0.56
C 1.62 0.08 0.35
C 0.03 -1.59 1.66
H -2.73 -2.25 -1.48
F 0.51 -2.44 -0.51
H -0.68 -3.25 2.89

Structure: C[C@H]1CC[C@@](C#N)([C@](S)(CCl)NN)N[C@](C)(C(=O)O)[C@]1(F)C=O

47
C16H28N2O
H -1.23 -0.51 -2.45
C -2.13 2.75 -2.51
H 0.86 -1.35 2.59
C -0.19 -0.22 1.11
H -0.62 0.40 1.91
H -3.28 2.10 -4.25
H -1.92 -3.26 1.26
H 2.87 2.21 1.45
H 2.54 -2.36 1.37
C 2.30 1.37 1.05
H 2.93 0.90 0.29
C 1.89 -1.72 0.76
O -2.13 1.54 0.02
H 0.63 0.16 -0.84
C 2.01 0.38 2.18
C 1.01 1.88 0.41
H -0.80 -2.58 2.40
H -1.30 -1.39 -0.35
C 0.11 0.72 -0.05
C -1.25 -1.28 0.74
H 0.45 2.48 1.13
C -1.01 -2.66 1.33
H -0.31 -4.07 -0.14
H -4.26 2.21 -2.79
H 3.96 -0.57 2.10
N 1.01 -2.50 -0.10
H 1.43 0.92 2.94
C 1.12 -0.78 1.70
H -1.18 0.48 -3.91
H 1.25 2.54 -0.43
H 3.10 -0.81 3.62
H 2.55 -1.15 0.10
C -1.09 1.69 -2.11
H -1.71 3.47 -3.20
H 1.58 -3.03 -0.75
H -2.48 3.27 -1.63
C -3.28 1.94 -3.17
N -3.01 0.52 -2.92
H -3.36 0.29 -2.00
C 3.30 -0.09 2.83
C -1.14 1.34 -0.64
H 3.84 0.75 3.26
C 0.13 -3.41 0.61
H 0.67 -4.05 1.33
H -2.23 -0.91 1.06
C -1.56 0.43 -2.89
H -0.07 1.96 -2.39

Structure: C[C@H]1CC[C@H](C(=O)[C@@H]2CCNC2)[C@H]2CCCNC[C@H]21

47
C16H28N2O
H -1.61 -0.08 -2.21
H -1.45 -2.28 2.58
H 1.46 -1.36 -0.36
C 0.88 3.16 2.18
H -2.63 -2.99 -0.20
C 1.78 1.96 1.89
C 0.90 2.19 -2.92
H 1.82 1.66 -2.67
H 2.54 2.23 1.15
C 0.85 0.68 -0.12
N -1.11 -3.23 2.47
H 1.06 3.24 -2.69
C -0.19 1.68 -0.65
H 0.14 -1.81 -2.46
C -0.61 -1.44 0.02
H -1.16 1.39 -0.24
C 0.41 -0.80 -2.14
H -1.17 2.26 -2.45
H 0.76 -2.44 1.94
H 1.51 4.07 2.14
C -1.86 -3.65 0.19
N -0.26 3.23 1.27
H 0.18 -3.34 -0.59
H 1.08 3.44 -0.37
H 1.82 0.96 -0.56
H 1.65 -0.16 1.66
C 0.58 -0.75 -0.61
C 1.05 0.71 1.40
O -1.59 -0.85 0.42
H -1.84 -4.55 -0.41
C -0.31 1.63 -2.18
H -1.96 -5.04 1.87
H -0.72 0.16 -3.71
H -0.77 4.08 1.45
H 0.55 -4.17 1.63
C -0.49 -2.94 0.17
H 0.76 2.10 -4.00
C 0.05 3.11 -0.15
C -2.11 -3.97 1.69
H -3.11 -3.71 2.01
C 0.05 -3.20 1.60
H 1.38 -0.57 -2.60
H 0.09 0.61 1.90
H -0.61 3.77 -0.70
H 0.49 3.09 3.19
C -0.64 0.20 -2.62
H 2.33 1.73 2.81

Structure: C[C@H]1CC[C@H](C(=O)[C@@H]2CCNC2)[C@@H]2CCCNC[C@H]21